Isomers (computed, isolated molecules, 298.15 K)

C10H10N2O (±2 kJ/mol):

isomer: relative enthalpy (kJ/mol)
N#CC[C@H](C(N)=O)c1ccccc1: 0
COc1ccc2ccc(N)cc2n1: 16
CN(C=O)Cc1ccc(C#N)cc1: 57
Oc1nc2ccc(C3CC3)cc2[nH]1: 69
N#C[C@H](CC=O)c1ccc(N)cc1: 82
CCOc1cccc2nccnc12: 92
COc1ccc(-c2ccncc2)[nH]1: 114
c1cncc(OCc2ccc[nH]2)c1: 127
C#Cc1cccc(NCC(N)=O)c1: 155
c1cc2conc2c2c1NCCC2: 180
COc1ccc(N2C[C@H]2C#N)cc1: 248
C(=C\c1ccncc1)/C=N/[C@H]1CO1: 263

C12H13NO2 (±3 kJ/mol):

C[C@H](Cc1ccccc1)OC(=O)CC#N: 0
C#CCC(=O)O[C@H](C)Cc1ccncc1: 165

C4H7FOS (±0.7 kJ/mol):

CSC/C(O)=C/F: 0
CSC/C(O)=C\F: 1

C16H22FN3O2 (±4 kJ/mol):

O=C(Nc1ccccc1F)N[C@H]1CCO[C@H]2CCNCC[C@@H]12: 0
CCN1CNC[C@H]2CC[C@H](F)[C@@H](C(=O)Oc3ccccn3)[C@@H]21: 13
CC(C)(C)[C@]12COCC[C@H]1[C@H](C(=O)Nc1ncncc1F)C2: 81

C7H11NO4 (±0.9 kJ/mol):

CO[C@H]1COC(=O)[C@H]1NC(C)=O: 0
CO[C@H]1COC(=O)[C@@H]1NC(C)=O: 3

C10H15F4N4OPSSi (±1.3 kJ/mol):

CP(C)C[Si](C)(C)[C@](F)(OC#N)[C@H](F)C(F)(F)c1nnns1: 0
CP(C)C[Si](C)(C)[C@](F)(OC#N)[C@@H](F)C(F)(F)c1nnns1: 5